## Calculated geometry (gas phase, Å, at the energy minimum)

26
C9H16O
C 0.756 1.531 -0.353
H -0.593 -0.811 4.322
H 0.278 0.575 3.646
H -0.675 -0.793 -3.479
C 0.853 0.654 0.892
C -0.247 -1.080 -2.520
H 0.071 2.358 -0.140
H -0.245 -2.166 -2.435
O -0.433 -0.863 2.314
H -1.898 0.071 -1.489
H 0.088 -1.729 -0.060
H 1.637 -0.100 0.782
C -0.563 -0.107 3.495
H -1.275 0.662 1.218
H 1.725 1.981 -0.578
C 1.077 -0.324 -2.255
H 1.707 -0.859 -1.545
H -1.643 -1.596 0.187
C -0.876 -0.283 -1.353
H -1.489 0.476 3.488
H 1.681 -0.033 -3.112
C 0.239 0.776 -1.564
H 1.117 1.270 1.752
C -0.462 -0.076 1.134
C -0.742 -1.018 -0.020
H -0.090 1.483 -2.328
SMILES: CO[C@H]1CC[C@H]2CC[C@H]2C1